Vibrations, calculated (isolated molecules, harmonic)

**CS(N)(=O)=O, CH5NO2S**

Vibrational wavenumbers, cm⁻¹: 199, 240, 306, 348, 416, 496, 520, 641, 759, 905, 980, 995, 1101, 1193, 1366, 1411, 1465, 1468, 1595, 3071, 3176, 3186, 3539, 3651
Zero-point energy: 47.2 kcal/mol
Entropy at 298.15 K (vibrations below 60 cm^-1 counted as 60): 313.9 J/(mol K)
Rotational constants (GHz): 4.872, 4.485, 4.415

**CC(C)c1ncccc1-c1ccccc1, C14H15N**

Vibrational wavenumbers, cm⁻¹: 42, 60, 77, 88, 132, 199, 224, 254, 258, 268, 315, 343, 370, 411, 464, 531, 559, 575, 601, 625, 630, 713, 717, 773, 799, 811, 826, 862, 916, 934, 937, 968, 978, 990, 997, 1007, 1013, 1023, 1052, 1073, 1096, 1103, 1133, 1140, 1173, 1177, 1199, 1220, 1248, 1292, 1307, 1328, 1353, 1357, 1385, 1395, 1413, 1460, 1481, 1488, 1490, 1500, 1506, 1522, 1536, 1608, 1626, 1632, 1653, 3032, 3036, 3081, 3106, 3110, 3122, 3129, 3170, 3176, 3179, 3180, 3190, 3198, 3208, 3209
Zero-point energy: 159.2 kcal/mol
Entropy at 298.15 K (vibrations below 60 cm^-1 counted as 60): 476.8 J/(mol K)
Rotational constants (GHz): 0.946, 0.463, 0.361